# Computed reaction enthalpies from bond strengths (gas phase, 298.15 K, bond dissociation enthalpies in kcal/mol, ±0.6 kcal/mol)

C=Cc1ccc2ccc(CO)nc2c1 + methane, C -> C=Cc1ccc2ccc(C)nc2c1 + methanol, CO: ΔH 7.2 kcal/mol
  broken: C-C in C=Cc1ccc2ccc(CO)nc2c1 97.6, C-H in methane, C 104.7
  formed: C-C in C=Cc1ccc2ccc(C)nc2c1 99.1, C-H in methanol, CO 96.0